**Isomers of C17H25N5O2, calculated (isolated molecules, 298.15 K, ±1.4 kJ/mol)**

isomer,enthalpy above the lowest of these (kJ/mol)
O=C(C/C=N/O)Nc1cncc(CN[C@@]23CCC[C@H]2CNCC3)c1,0.0
O=C(C/C=N\O)Nc1cncc(CN[C@@]23CCC[C@@H]2CNCC3)c1,8.5
O=C(C/C=N/O)Nc1cncc(CN[C@@]23CCC[C@@H]2CNCC3)c1,17.4
O=C(C/C=N\O)Nc1cncc(CN[C@@]23CCC[C@H]2CNCC3)c1,18.6